Calculated geometry and vibrations (gas phase, Å, at the energy minimum):

C=C[C@H]1[C@@H]2CCC[C@H]12, C8H12:

Vibrational wavenumbers, cm⁻¹: 51, 190, 213, 250, 296, 333, 533, 628, 634, 649, 814, 847, 867, 889, 903, 918, 925, 979, 1005, 1016, 1030, 1051, 1081, 1085, 1107, 1132, 1188, 1206, 1212, 1266, 1294, 1315, 1330, 1338, 1355, 1360, 1455, 1470, 1496, 1499, 1519, 1690, 3039, 3042, 3062, 3085, 3087, 3114, 3134, 3144, 3156, 3181, 3194, 3242
Zero-point energy: 471.9 kJ/mol
Entropy at 298.15 K (vibrations below 60 cm^-1 counted as 60): 355.6 J/(mol K)
Rotational constants (GHz): 4.950, 1.383, 1.240

20
C8H12
C -0.6642 -0.6350 -0.0811
H -1.3386 -0.3903 0.7316
H -1.4661 -2.6377 -0.3716
H 0.9089 2.4479 -0.2809
H -0.8367 2.3582 -0.0677
C -1.1145 -1.7692 -0.9186
H 1.0487 -0.4430 2.4070
H 0.7878 2.2535 2.1173
H -1.4262 -2.7048 -2.7756
C 0.3240 1.4453 1.5553
H -0.7746 -0.9805 -2.8504
C 0.1381 0.4930 -0.6606
C 1.1953 0.1790 1.5235
H 2.2528 0.4476 1.4809
H 1.4616 -1.2711 -0.1852
H -0.6293 1.2302 2.0366
C 0.8132 -0.5153 0.2346
H 0.3254 0.4965 -1.7238
C -1.1021 -1.8182 -2.2509
C 0.0966 1.8141 0.0797

C=CC[C@H]1[C@@H]2CCC[C@H]12, C9H14:

Vibrational wavenumbers, cm⁻¹: 70, 72, 144, 224, 262, 282, 333, 379, 471, 621, 635, 662, 796, 833, 863, 889, 906, 923, 932, 937, 952, 984, 1019, 1032, 1034, 1079, 1090, 1106, 1127, 1160, 1189, 1198, 1214, 1253, 1273, 1300, 1316, 1318, 1331, 1340, 1359, 1365, 1458, 1470, 1486, 1496, 1499, 1519, 1694, 3016, 3038, 3040, 3062, 3066, 3083, 3085, 3113, 3138, 3141, 3148, 3164, 3174, 3233
Zero-point energy: 546.7 kJ/mol
Entropy at 298.15 K (vibrations below 60 cm^-1 counted as 60): 385.7 J/(mol K)
Rotational constants (GHz): 3.965, 0.856, 0.803

23
C9H14
C 0.4572 -1.7240 -1.2305
C -1.5306 -1.8955 0.1748
C -0.1499 -2.5255 -0.0677
H 1.2254 3.3493 2.1724
C -0.1848 1.7818 0.4017
H -2.2760 -2.3550 -0.4775
H -0.8219 2.1714 -0.3984
H 2.7376 3.5453 1.1282
C -0.1436 0.2772 0.2869
H 0.4699 -2.4151 0.8214
C -0.1308 -0.3362 -1.0865
H -0.6450 2.0761 1.3476
C 1.7455 3.1342 1.2478
H 1.5475 -1.7319 -1.2077
H -1.8672 -2.0265 1.2037
H -0.1142 0.3353 -1.9344
H -0.2104 -3.5907 -0.2829
C 1.1783 2.3930 0.2974
H 1.7268 2.1892 -0.6166
H -2.2405 0.1517 -0.4293
H 0.1433 -2.1470 -2.1868
C -1.3627 -0.4426 -0.2158
H 0.4459 -0.2146 1.0523